Enthalpies of homolysis, calculated (isolated molecules, 298.15 K, ±0.03 eV)

CC(=O)c1ccc2cccc(N(C)C)c2c1

bond: radicals formed | enthalpy of homolysis (eV)
C-C: methyl radical, [CH3] + CN(C)c1cccc2ccc([C]=O)cc12 | 3.681
C-C: acetyl radical, C[C]=O + CN(C)c1cccc2cc[c]cc12 | 4.282
C-N: CC(=O)c1ccc2ccc[c]c2c1 + C[N]C | 4.090
C-N: C[N]c1cccc2ccc(C(C)=O)cc12 + methyl radical, [CH3] | 2.858
C-H: [CH2]C(=O)c1ccc2cccc(N(C)C)c2c1 + hydrogen atom, [H] | 4.191
C-H: CC(=O)c1[c]cc2cccc(N(C)C)c2c1 + hydrogen atom, [H] | 4.886
C-H: CC(=O)c1c[c]c2cccc(N(C)C)c2c1 + hydrogen atom, [H] | 4.897
C-H: CC(=O)c1ccc2[c]ccc(N(C)C)c2c1 + hydrogen atom, [H] | 4.934
C-H: CC(=O)c1ccc2c[c]cc(N(C)C)c2c1 + hydrogen atom, [H] | 4.868
C-H: CC(=O)c1ccc2cc[c]c(N(C)C)c2c1 + hydrogen atom, [H] | 4.876
C-H: [CH2]N(C)c1cccc2ccc(C(C)=O)cc12 + hydrogen atom, [H] | 4.014
C-H: CC(=O)c1[c]c2c(N(C)C)cccc2cc1 + hydrogen atom, [H] | 4.825

CC(=O)c1ccc2cccc(N)c2c1

C-C: methyl radical, [CH3] + Nc1cccc2ccc([C]=O)cc12 | 3.667
C-C: acetyl radical, C[C]=O + Nc1cccc2cc[c]cc12 | 4.277
C-N: CC(=O)c1ccc2ccc[c]c2c1 + amino radical, [NH2] | 4.517
C-H: [CH2]C(=O)c1ccc2cccc(N)c2c1 + hydrogen atom, [H] | 4.192
C-H: CC(=O)c1[c]cc2cccc(N)c2c1 + hydrogen atom, [H] | 4.859
C-H: CC(=O)c1c[c]c2cccc(N)c2c1 + hydrogen atom, [H] | 4.899
C-H: CC(=O)c1ccc2[c]ccc(N)c2c1 + hydrogen atom, [H] | 4.950
C-H: CC(=O)c1ccc2c[c]cc(N)c2c1 + hydrogen atom, [H] | 4.883
C-H: CC(=O)c1ccc2cc[c]c(N)c2c1 + hydrogen atom, [H] | 4.922
N-H: CC(=O)c1ccc2cccc([NH])c2c1 + hydrogen atom, [H] | 3.755
C-H: CC(=O)c1[c]c2c(N)cccc2cc1 + hydrogen atom, [H] | 4.783

CC(=O)c1ccc2cccc(O)c2c1

C-C: methyl radical, [CH3] + O=[C]c1ccc2cccc(O)c2c1 | 3.690
C-C: acetyl radical, C[C]=O + Oc1cccc2cc[c]cc12 | 4.286
C-O: CC(=O)c1ccc2ccc[c]c2c1 + hydroxyl radical, [OH] | 4.871
C-H: [CH2]C(=O)c1ccc2cccc(O)c2c1 + hydrogen atom, [H] | 4.191
C-H: CC(=O)c1[c]cc2cccc(O)c2c1 + hydrogen atom, [H] | 4.900
C-H: CC(=O)c1c[c]c2cccc(O)c2c1 + hydrogen atom, [H] | 4.904
C-H: CC(=O)c1ccc2[c]ccc(O)c2c1 + hydrogen atom, [H] | 4.951
C-H: CC(=O)c1ccc2c[c]cc(O)c2c1 + hydrogen atom, [H] | 4.891
C-H: CC(=O)c1ccc2cc[c]c(O)c2c1 + hydrogen atom, [H] | 4.931
O-H: CC(=O)c1ccc2cccc([O])c2c1 + hydrogen atom, [H] | 3.553
C-H: CC(=O)c1[c]c2c(O)cccc2cc1 + hydrogen atom, [H] | 4.840

CC(=O)c1ccc2ccccc2c1

C-C: methyl radical, [CH3] + O=[C]c1ccc2ccccc2c1 | 3.679
C-C: acetyl radical, C[C]=O + [c]1ccc2ccccc2c1 | 4.269
C-H: [CH2]C(=O)c1ccc2ccccc2c1 + hydrogen atom, [H] | 4.193
C-H: CC(=O)c1[c]cc2ccccc2c1 + hydrogen atom, [H] | 4.879
C-H: CC(=O)c1c[c]c2ccccc2c1 + hydrogen atom, [H] | 4.901
C-H: CC(=O)c1ccc2[c]cccc2c1 + hydrogen atom, [H] | 4.912
C-H: CC(=O)c1ccc2c[c]ccc2c1 + hydrogen atom, [H] | 4.892
C-H: CC(=O)c1ccc2cc[c]cc2c1 + hydrogen atom, [H] | 4.898
C-H: CC(=O)c1ccc2ccc[c]c2c1 + hydrogen atom, [H] | 4.906
C-H: CC(=O)c1[c]c2ccccc2cc1 + hydrogen atom, [H] | 4.864

CC(=O)c1cccc2ccc(C#N)cc12

C-C: methyl radical, [CH3] + N#Cc1ccc2cccc([C]=O)c2c1 | 3.603
C-C: acetyl radical, C[C]=O + N#Cc1ccc2ccc[c]c2c1 | 4.127
C-C: CC(=O)c1cccc2cc[c]cc12 + [C]#N | 5.782
C-H: [CH2]C(=O)c1cccc2ccc(C#N)cc12 + hydrogen atom, [H] | 4.154
C-H: CC(=O)c1[c]ccc2ccc(C#N)cc12 + hydrogen atom, [H] | 4.819
C-H: CC(=O)c1c[c]cc2ccc(C#N)cc12 + hydrogen atom, [H] | 4.912
C-H: CC(=O)c1cc[c]c2ccc(C#N)cc12 + hydrogen atom, [H] | 4.918
C-H: CC(=O)c1cccc2[c]cc(C#N)cc12 + hydrogen atom, [H] | 4.926
C-H: CC(=O)c1cccc2c[c]c(C#N)cc12 + hydrogen atom, [H] | 4.972
C-H: CC(=O)c1cccc2ccc(C#N)[c]c12 + hydrogen atom, [H] | 4.896

CC(=O)c1cccc2ccc(C(=O)O)cc12

C-C: methyl radical, [CH3] + O=[C]c1cccc2ccc(C(=O)O)cc12 | 3.582
C-C: acetyl radical, C[C]=O + O=C(O)c1ccc2ccc[c]c2c1 | 4.115
C-C: CC(=O)c1cccc2cc[c]cc12 + O=[C]O | 4.621
C-O: CC(=O)c1cccc2ccc([C]=O)cc12 + hydroxyl radical, [OH] | 4.740
C-H: [CH2]C(=O)c1cccc2ccc(C(=O)O)cc12 + hydrogen atom, [H] | 4.172
C-H: CC(=O)c1[c]ccc2ccc(C(=O)O)cc12 + hydrogen atom, [H] | 4.816
C-H: CC(=O)c1c[c]cc2ccc(C(=O)O)cc12 + hydrogen atom, [H] | 4.904
C-H: CC(=O)c1cc[c]c2ccc(C(=O)O)cc12 + hydrogen atom, [H] | 4.911
C-H: CC(=O)c1cccc2[c]cc(C(=O)O)cc12 + hydrogen atom, [H] | 4.913
C-H: CC(=O)c1cccc2c[c]c(C(=O)O)cc12 + hydrogen atom, [H] | 4.970
O-H: CC(=O)c1cccc2ccc(C([O])=O)cc12 + hydrogen atom, [H] | 4.749
C-H: CC(=O)c1cccc2ccc(C(=O)O)[c]c12 + hydrogen atom, [H] | 4.881

CC(=O)c1cccc2ccc(C(C)C)cc12

C-C: methyl radical, [CH3] + CC(C)c1ccc2cccc([C]=O)c2c1 | 3.558
C-C: acetyl radical, C[C]=O + CC(C)c1ccc2ccc[c]c2c1 | 4.131
C-C: CC(=O)c1cccc2cc[c]cc12 + isopropyl radical, C[CH]C | 4.387
C-C: C[CH]c1ccc2cccc(C(C)=O)c2c1 + methyl radical, [CH3] | 3.264
C-H: [CH2]C(=O)c1cccc2ccc(C(C)C)cc12 + hydrogen atom, [H] | 4.152
C-H: CC(=O)c1[c]ccc2ccc(C(C)C)cc12 + hydrogen atom, [H] | 4.800
C-H: CC(=O)c1c[c]cc2ccc(C(C)C)cc12 + hydrogen atom, [H] | 4.903
C-H: CC(=O)c1cc[c]c2ccc(C(C)C)cc12 + hydrogen atom, [H] | 4.897
C-H: CC(=O)c1cccc2[c]cc(C(C)C)cc12 + hydrogen atom, [H] | 4.889
C-H: CC(=O)c1cccc2c[c]c(C(C)C)cc12 + hydrogen atom, [H] | 4.857
C-H: C[C](C)c1ccc2cccc(C(C)=O)c2c1 + hydrogen atom, [H] | 3.715
C-H: [CH2]C(C)c1ccc2cccc(C(C)=O)c2c1 + hydrogen atom, [H] | 4.404
C-H: CC(=O)c1cccc2ccc(C(C)C)[c]c12 + hydrogen atom, [H] | 4.805

CC(=O)c1cccc2ccc(C(F)(F)F)cc12

C-C: methyl radical, [CH3] + O=[C]c1cccc2ccc(C(F)(F)F)cc12 | 3.593
C-C: acetyl radical, C[C]=O + FC(F)(F)c1ccc2ccc[c]c2c1 | 4.122
C-C: CC(=O)c1cccc2cc[c]cc12 + F[C](F)F | 4.787
C-F: CC(=O)c1cccc2ccc([C](F)F)cc12 + fluorine atom, [F] | 5.105
C-H: [CH2]C(=O)c1cccc2ccc(C(F)(F)F)cc12 + hydrogen atom, [H] | 4.153
C-H: CC(=O)c1[c]ccc2ccc(C(F)(F)F)cc12 + hydrogen atom, [H] | 4.816
C-H: CC(=O)c1c[c]cc2ccc(C(F)(F)F)cc12 + hydrogen atom, [H] | 4.909
C-H: CC(=O)c1cc[c]c2ccc(C(F)(F)F)cc12 + hydrogen atom, [H] | 4.914
C-H: CC(=O)c1cccc2[c]cc(C(F)(F)F)cc12 + hydrogen atom, [H] | 4.924
C-H: CC(=O)c1cccc2c[c]c(C(F)(F)F)cc12 + hydrogen atom, [H] | 4.955
C-H: CC(=O)c1cccc2ccc(C(F)(F)F)[c]c12 + hydrogen atom, [H] | 4.889